**Bond dissociation enthalpies, calculated (isolated molecules, 298.15 K, ±0.5 kcal/mol)**

**C=CN(C)CC(C)(C)C**

bond	radicals formed	bond dissociation enthalpy (kcal/mol)
C-N	[CH]=C (vinyl radical) + C[N]CC(C)(C)C	94.0
C-N	C=C[N]CC(C)(C)C + [CH3] (methyl radical)	67.7
C-N	C=C[N]C + [CH2]C(C)(C)C	69.9
C-C	[CH2]N(C)C=C + C[C](C)C (tert-butyl radical)	76.7
C-C	C=CN(C)C[C](C)C + [CH3] (methyl radical)	86.6
C-H	[CH]=CN(C)CC(C)(C)C + [H] (hydrogen atom)	112.9
C-H	C=[C]N(C)CC(C)(C)C + [H] (hydrogen atom)	106.7
C-H	[CH2]N(C=C)CC(C)(C)C + [H] (hydrogen atom)	90.2
C-H	C=CN(C)[CH]C(C)(C)C + [H] (hydrogen atom)	95.7
C-H	[CH2]C(C)(C)CN(C)C=C + [H] (hydrogen atom)	102.1

**CCC(=O)Nc1cccc(C)c1**

bond	radicals formed	bond dissociation enthalpy (kcal/mol)
C-C	[CH3] (methyl radical) + [CH2]C(=O)Nc1cccc(C)c1	86.0
C-C	[CH2]C (ethyl radical) + Cc1cccc(N[C]=O)c1	86.8
C-N	CC[C]=O + Cc1cccc([NH])c1	82.8
C-N	CCC([NH])=O + Cc1c[c]ccc1	109.5
C-C	CCC(=O)Nc1c[c]ccc1 + [CH3] (methyl radical)	103.2
C-H	[CH2]CC(=O)Nc1cccc(C)c1 + [H] (hydrogen atom)	101.3
C-H	C[CH]C(=O)Nc1cccc(C)c1 + [H] (hydrogen atom)	92.9
N-H	CCC(=O)[N]c1cccc(C)c1 + [H] (hydrogen atom)	95.7
C-H	CCC(=O)Nc1[c]ccc(C)c1 + [H] (hydrogen atom)	113.2
C-H	CCC(=O)Nc1c[c]cc(C)c1 + [H] (hydrogen atom)	112.6
C-H	CCC(=O)Nc1cc[c]c(C)c1 + [H] (hydrogen atom)	113.3
C-H	[CH2]c1cccc(NC(=O)CC)c1 + [H] (hydrogen atom)	89.8
C-H	CCC(=O)Nc1[c]c(C)ccc1 + [H] (hydrogen atom)	113.0

**COCCn1nnc(C#N)c1C(C#N)Sc1ncn[nH]1**

bond	radicals formed	bond dissociation enthalpy (kcal/mol)
C-O	[CH3] (methyl radical) + N#Cc1nnn(CC[O])c1C(C#N)Sc1ncn[nH]1	86.8
C-O	C[O] (methoxy radical) + [CH2]Cn1nnc(C#N)c1C(C#N)Sc1ncn[nH]1	90.7
C-C	[CH2]OC + [CH2]n1nnc(C#N)c1C(C#N)Sc1ncn[nH]1	88.1
C-N	[CH2]COC + N#CC1=C(C(C#N)Sc2ncn[nH]2)[N]N=N1	104.0
C-C	COCCn1nn[c]c1C(C#N)Sc1ncn[nH]1 + [C]#N	137.6
C-C	COCCn1[c]c(C#N)nn1 + N#C[CH]Sc1ncn[nH]1	100.4
C-C	COCCn1nnc(C#N)c1[CH]Sc1ncn[nH]1 + [C]#N	100.6
C-S	COCCn1nnc(C#N)c1[CH]C#N + [S]c1ncn[nH]1	50.5
C-S	COCCn1nnc(C#N)c1C([S])C#N + [c]1ncn[nH]1	96.8
C-H	[CH2]OCCn1nnc(C#N)c1C(C#N)Sc1ncn[nH]1 + [H] (hydrogen atom)	102.2
C-H	CO[CH]Cn1nnc(C#N)c1C(C#N)Sc1ncn[nH]1 + [H] (hydrogen atom)	96.6
C-H	COC[CH]n1nnc(C#N)c1C(C#N)Sc1ncn[nH]1 + [H] (hydrogen atom)	96.8
C-H	COCCn1nnc(C#N)c1[C](C#N)Sc1ncn[nH]1 + [H] (hydrogen atom)	81.9
C-H	COCCn1nnc(C#N)c1C(C#N)Sc1n[c]n[nH]1 + [H] (hydrogen atom)	119.3
N-H	COCCn1nnc(C#N)c1C(C#N)SC1=NC=N[N]1 + [H] (hydrogen atom)	102.6

**BrCNc1cccc(-c2ccccc2)c1**

bond	radicals formed	bond dissociation enthalpy (kcal/mol)
C-Br	[Br] (bromine atom) + [CH2]Nc1cccc(-c2ccccc2)c1	65.8
C-N	[CH2]Br + [NH]c1cccc(-c2ccccc2)c1	77.1
C-N	[NH]CBr + [c]1cccc(-c2ccccc2)c1	104.1
C-C	BrCNc1c[c]ccc1 + [c]1ccccc1 (phenyl radical)	118.6
C-H	Br[CH]Nc1cccc(-c2ccccc2)c1 + [H] (hydrogen atom)	96.3
N-H	BrC[N]c1cccc(-c2ccccc2)c1 + [H] (hydrogen atom)	91.8
C-H	BrCNc1[c]ccc(-c2ccccc2)c1 + [H] (hydrogen atom)	113.7
C-H	BrCNc1c[c]cc(-c2ccccc2)c1 + [H] (hydrogen atom)	112.7
C-H	BrCNc1cc[c]c(-c2ccccc2)c1 + [H] (hydrogen atom)	113.6
C-H	BrCNc1cccc(-c2[c]cccc2)c1 + [H] (hydrogen atom)	112.9
C-H	BrCNc1cccc(-c2c[c]ccc2)c1 + [H] (hydrogen atom)	112.6
C-H	BrCNc1cccc(-c2cc[c]cc2)c1 + [H] (hydrogen atom)	112.9
C-H	BrCNc1[c]c(-c2ccccc2)ccc1 + [H] (hydrogen atom)	112.6

**CCN=CCOC**

bond	radicals formed	bond dissociation enthalpy (kcal/mol)
C-C	[CH3] (methyl radical) + [CH2]N=CCOC	78.5
C-N	[CH2]C (ethyl radical) + COCC=[N]	74.9
C-C	[CH]=NCC + [CH2]OC	85.1
C-O	[CH2]C=NCC + C[O] (methoxy radical)	73.0
C-O	CCN=CC[O] + [CH3] (methyl radical)	83.5
C-H	[CH2]CN=CCOC + [H] (hydrogen atom)	102.2
C-H	C[CH]N=CCOC + [H] (hydrogen atom)	85.5
C-H	CCN=[C]COC + [H] (hydrogen atom)	96.8
C-H	CCN=C[CH]OC + [H] (hydrogen atom)	82.5
C-H	[CH2]OCC=NCC + [H] (hydrogen atom)	96.2